Electron affinities of radicals (calculated, gas phase, 298.15 K, ±0.5 kcal/mol):

{"radical": "[CH2]C(=O)c1cc(O)ccn1", "anion": "[CH2-]C(=O)c1cc(O)ccn1", "electron_affinity_kcal_per_mol": 48.4}
{"radical": "CC(=O)c1cc([O])ccn1", "anion": "CC(=O)c1cc([O-])ccn1", "electron_affinity_kcal_per_mol": 76.0}
{"radical": "CCCC=CCC[O]", "anion": "CCCC=CCC[O-]", "electron_affinity_kcal_per_mol": 45.9}
{"radical": "[CH2]C(=O)OC1CN(C2CC2)CCO1", "anion": "[CH2-]C(=O)OC1CN(C2CC2)CCO1", "electron_affinity_kcal_per_mol": 44.2}
{"radical": "CSc1coc([NH])n1", "anion": "CSc1coc([NH-])n1", "electron_affinity_kcal_per_mol": 48.0}